Calculated enthalpies of isomers of C3H3F3S (gas phase, 298.15 K, machine-learned potential, ±0.7 kJ/mol):

isomer: relative enthalpy (kJ/mol)
FC(F)(F)/C=C/S: 0.0
FC(F)(F)/C=C\S: 8.0